Computed vibrations (isolated molecules, harmonic):

**COC(=O)[C@H]1C[C@](CCO)(C(=O)O)[C@H](C)CN1CCO, C13H23NO6**

Vibrational wavenumbers, cm⁻¹: 24, 29, 43, 50, 65, 86, 87, 108, 119, 132, 160, 169, 173, 211, 213, 229, 248, 261, 268, 278, 291, 321, 326, 349, 368, 381, 401, 454, 475, 486, 512, 525, 553, 566, 617, 652, 720, 754, 762, 798, 804, 827, 883, 889, 923, 944, 955, 983, 1006, 1021, 1043, 1049, 1077, 1084, 1094, 1118, 1123, 1127, 1145, 1163, 1182, 1186, 1189, 1212, 1214, 1220, 1240, 1249, 1262, 1267, 1283, 1306, 1311, 1324, 1334, 1343, 1351, 1364, 1375, 1380, 1404, 1414, 1419, 1425, 1432, 1454, 1466, 1479, 1481, 1495, 1496, 1497, 1503, 1508, 1508, 1511, 1521, 1531, 1792, 1795, 2916, 2973, 2998, 3001, 3023, 3032, 3038, 3047, 3047, 3058, 3066, 3077, 3078, 3085, 3104, 3117, 3124, 3138, 3150, 3182, 3752, 3763, 3857
Zero-point energy: 10.035 eV
Entropy at 298.15 K (vibrations below 60 cm^-1 counted as 60): 640.8 J/(mol K)
Rotational constants (GHz): 0.448, 0.235, 0.190

**COC(=O)[C@H]1C[C@](CCO)(C(=O)O)[C@@H](C)CN1CCO, C13H23NO6**

Vibrational wavenumbers, cm⁻¹: 38, 42, 51, 66, 68, 81, 102, 118, 125, 145, 165, 179, 185, 194, 212, 221, 222, 280, 300, 313, 319, 336, 370, 378, 402, 421, 441, 480, 494, 505, 522, 542, 560, 602, 628, 662, 713, 761, 765, 784, 807, 857, 874, 884, 902, 923, 928, 962, 990, 997, 1034, 1061, 1068, 1076, 1095, 1103, 1112, 1122, 1138, 1152, 1155, 1184, 1185, 1196, 1211, 1221, 1235, 1251, 1276, 1289, 1300, 1304, 1318, 1327, 1354, 1362, 1371, 1373, 1374, 1396, 1398, 1405, 1410, 1418, 1425, 1429, 1450, 1476, 1480, 1486, 1495, 1500, 1502, 1506, 1512, 1516, 1519, 1524, 1784, 1797, 2924, 2973, 2984, 3003, 3015, 3031, 3048, 3067, 3067, 3079, 3081, 3083, 3089, 3096, 3098, 3117, 3136, 3143, 3151, 3182, 3749, 3756, 3798
Zero-point energy: 10.059 eV
Entropy at 298.15 K (vibrations below 60 cm^-1 counted as 60): 628.9 J/(mol K)
Rotational constants (GHz): 0.508, 0.248, 0.211

**NCC1=C[C@H](C=O)C1, C6H9NO**

Vibrational wavenumbers, cm⁻¹: 63, 84, 106, 186, 231, 341, 356, 408, 425, 497, 706, 793, 848, 886, 913, 930, 985, 998, 1044, 1078, 1086, 1155, 1174, 1196, 1212, 1223, 1272, 1290, 1328, 1414, 1441, 1476, 1502, 1655, 1689, 1777, 2899, 2970, 3048, 3052, 3101, 3109, 3217, 3510, 3600
Zero-point energy: 3.861 eV
Entropy at 298.15 K (vibrations below 60 cm^-1 counted as 60): 379.9 J/(mol K)
Rotational constants (GHz): 6.386, 0.973, 0.907

**CN(C)[C@H]1C=CCC[C@H]1CC(=O)O, C10H17NO2**

Vibrational wavenumbers, cm⁻¹: 71, 89, 97, 129, 163, 185, 221, 226, 254, 273, 285, 353, 386, 400, 412, 475, 491, 532, 617, 630, 698, 728, 754, 812, 865, 885, 921, 934, 961, 989, 1000, 1013, 1034, 1064, 1077, 1082, 1098, 1121, 1140, 1169, 1184, 1204, 1222, 1239, 1274, 1290, 1306, 1312, 1343, 1362, 1379, 1390, 1398, 1413, 1434, 1445, 1474, 1481, 1485, 1490, 1498, 1506, 1516, 1521, 1528, 1701, 1828, 2999, 3001, 3013, 3019, 3030, 3049, 3058, 3071, 3087, 3094, 3100, 3124, 3127, 3147, 3152, 3174, 3203
Zero-point energy: 7.210 eV
Entropy at 298.15 K (vibrations below 60 cm^-1 counted as 60): 461.6 J/(mol K)
Rotational constants (GHz): 1.068, 0.671, 0.495

**CN(C)[C@H]1C=CCC[C@@H]1CC(=O)O, C10H17NO2**

Vibrational wavenumbers, cm⁻¹: 50, 67, 96, 123, 156, 181, 223, 235, 241, 260, 283, 353, 375, 398, 422, 461, 486, 519, 588, 632, 684, 711, 755, 836, 879, 894, 915, 932, 965, 995, 1022, 1033, 1049, 1063, 1074, 1095, 1108, 1112, 1131, 1174, 1190, 1205, 1217, 1244, 1267, 1294, 1298, 1310, 1333, 1363, 1368, 1384, 1389, 1400, 1432, 1449, 1475, 1476, 1484, 1492, 1499, 1506, 1507, 1521, 1530, 1703, 1820, 2988, 3003, 3008, 3016, 3021, 3027, 3038, 3068, 3070, 3086, 3088, 3099, 3118, 3130, 3142, 3151, 3173
Zero-point energy: 7.188 eV
Entropy at 298.15 K (vibrations below 60 cm^-1 counted as 60): 467.8 J/(mol K)
Rotational constants (GHz): 1.021, 0.671, 0.460

**CN(C)CC(=O)/N=C/Br, C5H9BrN2O**

Vibrational wavenumbers, cm⁻¹: 33, 48, 97, 127, 151, 207, 243, 251, 276, 362, 385, 429, 457, 602, 697, 767, 860, 884, 906, 1004, 1067, 1072, 1124, 1145, 1203, 1240, 1303, 1309, 1320, 1384, 1448, 1471, 1490, 1494, 1507, 1508, 1521, 1692, 1788, 2959, 2964, 2993, 3084, 3085, 3100, 3130, 3132, 3150
Zero-point energy: 3.873 eV
Entropy at 298.15 K (vibrations below 60 cm^-1 counted as 60): 434.2 J/(mol K)
Rotational constants (GHz): 1.863, 0.504, 0.435